## Computed conformers of CC[C@H](c1ccccc1)[Si](C)(C)C (isolated molecules, atoms numbered as in the SMILES, hydrogens last, ±0.1 kcal/mol)

conformer	shape	ΔE (kcal/mol)
1	C1-C2-C3-C4 -61°; C2-C3-C4-C5 -49°; C2-C3-Si10-C11 58°	0.00
2	C1-C2-C3-C4 -171°; C2-C3-C4-C5 -49°; C2-C3-Si10-C11 161°	1.59
3	C1-C2-C3-C4 70°; C2-C3-C4-C5 -73°; C2-C3-Si10-C11 -42°	3.06
4	C1-C2-C3-C4 89°; C2-C3-C4-C5 142°; C2-C3-Si10-C11 73°	3.85